## Conformers (computed, isolated molecules, atoms numbered as in the SMILES, hydrogens last, from a machine-learned potential, ±0.1 kcal/mol)

### c1cc(SC[C@H]2CCC[C@H]3CCS[C@@H]3O2)c2cccnc2c1

| conformer | shape | ΔE (kcal/mol) |
| --- | --- | --- |
| 1 | C2-C3-S4-C5 -85°; C3-S4-C5-C6 -63°; S4-C5-C6-C7 176° | 0.00 |
| 2 | C2-C3-S4-C5 -79°; C3-S4-C5-C6 -57°; S4-C5-C6-C7 178° | 0.07 |
| 3 | C2-C3-S4-C5 -114°; C3-S4-C5-C6 -149°; S4-C5-C6-C7 -60° | 0.49 |
| 4 | C2-C3-S4-C5 117°; C3-S4-C5-C6 -83°; S4-C5-C6-C7 66° | 0.74 |
| 5 | C2-C3-S4-C5 -60°; C3-S4-C5-C6 -83°; S4-C5-C6-C7 67° | 0.94 |

### c1cc(SCC2CCCCC2)ccn1

| conformer | shape | ΔE (kcal/mol) |
| --- | --- | --- |
| 1 | C2-C3-S4-C5 -173°; C3-S4-C5-C6 74°; S4-C5-C6-C7 -173°; C5 on C6 equatorial | 0.00 |
| 2 | C2-C3-S4-C5 173°; C3-S4-C5-C6 -172°; S4-C5-C6-C7 -64°; C5 on C6 equatorial | 0.62 |
| 3 | C2-C3-S4-C5 17°; C3-S4-C5-C6 89°; S4-C5-C6-C7 -67°; C5 on C6 equatorial | 1.27 |
| 4 | C2-C3-S4-C5 169°; C3-S4-C5-C6 -72°; S4-C5-C6-C7 170°; C5 on C6 axial | 1.64 |
| 5 | C2-C3-S4-C5 172°; C3-S4-C5-C6 -92°; S4-C5-C6-C7 65°; C5 on C6 equatorial | 1.65 |

### c1cc(SC[C@H]2CO[C@H]3OCC[C@H]3C2)cnn1

| conformer | shape | ΔE (kcal/mol) |
| --- | --- | --- |
| 1 | C2-C3-S4-C5 -10°; C3-S4-C5-C6 -73°; S4-C5-C6-C7 176°; C5 on C6 equatorial; O10 on C9 axial; C12 on C13 equatorial | 0.00 |
| 2 | C2-C3-S4-C5 -170°; C3-S4-C5-C6 72°; S4-C5-C6-C7 67°; C5 on C6 equatorial; O10 on C9 axial; C12 on C13 equatorial | 0.20 |
| 3 | C2-C3-S4-C5 169°; C3-S4-C5-C6 -71°; S4-C5-C6-C7 178°; C5 on C6 equatorial; O10 on C9 axial; C12 on C13 equatorial | 0.36 |
| 4 | C2-C3-S4-C5 -159°; C3-S4-C5-C6 85°; S4-C5-C6-C7 174°; C5 on C6 equatorial; O10 on C9 axial; C12 on C13 equatorial | 1.07 |
| 5 | C2-C3-S4-C5 -131°; C3-S4-C5-C6 87°; S4-C5-C6-C7 -61°; C5 on C6 equatorial; O10 on C9 axial; C12 on C13 equatorial | 2.03 |

### c1cc(SC[C@H]2CO[C@@H]3OCC[C@H]3C2)cnn1

| conformer | shape | ΔE (kcal/mol) |
| --- | --- | --- |
| 1 | C2-C3-S4-C5 -7°; C3-S4-C5-C6 -74°; S4-C5-C6-C7 171°; C5 on C6 equatorial; O10 on C9 equatorial; C12 on C13 equatorial | 0.00 |
| 2 | C2-C3-S4-C5 -167°; C3-S4-C5-C6 70°; S4-C5-C6-C7 65°; C5 on C6 equatorial; O10 on C9 equatorial; C12 on C13 equatorial | 0.18 |
| 3 | C2-C3-S4-C5 7°; C3-S4-C5-C6 74°; S4-C5-C6-C7 66°; C5 on C6 equatorial; O10 on C9 equatorial; C12 on C13 equatorial | 0.21 |
| 4 | C2-C3-S4-C5 -157°; C3-S4-C5-C6 84°; S4-C5-C6-C7 172°; C5 on C6 equatorial; O10 on C9 equatorial; C12 on C13 equatorial | 1.18 |
| 5 | C2-C3-S4-C5 170°; C3-S4-C5-C6 -89°; S4-C5-C6-C7 -66°; C5 on C6 equatorial; O10 on C9 equatorial; C12 on C13 equatorial | 1.42 |